Conformers of O=C(O)C/C=N/CBr (calculated, gas phase, atoms numbered as in the SMILES, hydrogens last, from a machine-learned potential, ±0.4 kJ/mol):

| conformer | shape | relative energy (kJ/mol) |
| --- | --- | --- |
| 1 | O1-C2-O3-H9 0°; O1-C2-C4-C5 7°; C2-C4-C5-N6 130°; C5-N6-C7-Br8 -109° | 0.0 |
| 2 | O1-C2-O3-H9 -176°; O1-C2-C4-C5 168°; C2-C4-C5-N6 11°; C5-N6-C7-Br8 -109°; hydrogen bond O3-H···N6 1.77 Å | 0.9 |
| 3 | O1-C2-O3-H9 0°; O1-C2-C4-C5 9°; C2-C4-C5-N6 135°; C5-N6-C7-Br8 115° | 1.4 |
| 4 | O1-C2-O3-H9 0°; O1-C2-C4-C5 -142°; C2-C4-C5-N6 122°; C5-N6-C7-Br8 -111° | 4.3 |
| 5 | O1-C2-O3-H9 1°; O1-C2-C4-C5 -142°; C2-C4-C5-N6 123°; C5-N6-C7-Br8 112° | 4.8 |